## Computed electron affinities of radicals (isolated molecules, 298.15 K, ±1.8 kJ/mol)

radical,anion,electron affinity (kJ/mol)
C[CH]C(=O)OCN,C[CH-]C(=O)OCN,144.8
C[CH]C(=O)OCO,C[CH-]C(=O)OCO,180.7
C[CH]C(=O)OCOC,C[CH-]C(=O)OCOC,169.0